**Geometry, computed (gas phase, Å, at the energy minimum)**

27
C11H14O2
C 1.370 -2.145 -0.107
C 2.747 1.500 -2.230
C 0.723 -3.112 -0.990
C -0.232 -0.616 1.020
H -2.629 2.759 1.432
H 1.848 -2.541 0.783
C -0.901 0.720 1.217
C -1.882 1.192 0.105
O 1.990 -2.541 -1.331
H 2.231 2.426 -2.011
H 0.822 1.265 -0.494
C 0.856 -0.756 0.015
H -2.543 -0.190 2.297
H -1.861 1.169 3.209
H -0.102 -2.784 -1.609
H -1.511 1.902 -0.631
C 1.306 0.312 -0.676
O -0.591 -1.596 1.650
C 2.390 0.351 -1.639
H 2.905 -0.568 -1.870
H -2.311 0.334 -0.413
H 0.748 -4.162 -0.732
H 3.557 1.538 -2.943
H -0.159 1.493 1.421
H -3.883 1.555 1.091
C -2.815 1.708 1.220
C -2.072 0.787 2.213
SMILES: C=C/C=C(/C(=O)C1CCC1)[C@H]1CO1